Conformers, calculated (gas phase, atoms numbered as in the SMILES, hydrogens last, from a machine-learned potential, ±0.4 kJ/mol)

**COC(=O)C[C@H](C)[C@H]1CCCCCNC1**

conformer	shape	relative energy (kJ/mol)
1	C1-O2-C3-O4 0°; O2-C3-C5-C6 -152°; C3-C5-C6-C7 -155°; C5-C6-C8-C9 179°; hydrogen bond N14-H···O4 2.24 Å	0.0
2	C1-O2-C3-O4 -1°; O2-C3-C5-C6 163°; C3-C5-C6-C7 -71°; C5-C6-C8-C9 -75°	4.9
3	C1-O2-C3-O4 -1°; O2-C3-C5-C6 -88°; C3-C5-C6-C7 69°; C5-C6-C8-C9 177°	5.8
4	C1-O2-C3-O4 -2°; O2-C3-C5-C6 -145°; C3-C5-C6-C7 -168°; C5-C6-C8-C9 -89°	8.4
5	C1-O2-C3-O4 -1°; O2-C3-C5-C6 -60°; C3-C5-C6-C7 -55°; C5-C6-C8-C9 176°	8.5

**COC(=O)C[C@H](C)[C@H]1NC[C@H]2CC[C@@H](B(O)O)C[C@@H]2[C@H]1C(C)(C)C**

conformer	shape	relative energy (kJ/mol)
1	C1-O2-C3-O4 8°; O2-C3-C5-C6 110°; C3-C5-C6-C7 69°; C5-C6-C8-N9 71°; C13-C14-B15-O16 -28°; C6 on C8 axial; C12 on C11 equatorial; C18 on C19 equatorial; C21 on C20 equatorial; C10 on C11 equatorial; B15 on C14 axial; C20 on C19 equatorial	0.0
2	C1-O2-C3-O4 -1°; O2-C3-C5-C6 -104°; C3-C5-C6-C7 59°; C5-C6-C8-N9 174°; C13-C14-B15-O16 162°	2.1
3	C1-O2-C3-O4 2°; O2-C3-C5-C6 47°; C3-C5-C6-C7 -174°; C5-C6-C8-N9 60°; C13-C14-B15-O16 157°	3.5
4	C1-O2-C3-O4 0°; O2-C3-C5-C6 96°; C3-C5-C6-C7 -71°; C5-C6-C8-N9 -168°; C13-C14-B15-O16 -22°; C6 on C8 axial; C12 on C11 equatorial; C18 on C19 equatorial; C21 on C20 equatorial; C10 on C11 equatorial; B15 on C14 axial; C20 on C19 equatorial; hydrogen bond O17-H···O4 2.11 Å	7.7
5	C1-O2-C3-O4 -180°; O2-C3-C5-C6 172°; C3-C5-C6-C7 -72°; C5-C6-C8-N9 54°; C13-C14-B15-O16 -31°; C6 on C8 axial; C12 on C11 equatorial; C18 on C19 equatorial; C21 on C20 equatorial; C10 on C11 equatorial; B15 on C14 axial; C20 on C19 equatorial	25.7

**COC(=O)C[C@H](C)OB(O)[C@]1(Cn2ccnc2)Cc2occc2N1**

conformer	shape	relative energy (kJ/mol)
1	C1-O2-C3-O4 4°; O2-C3-C5-C6 86°; C3-C5-C6-C7 -179°; C5-C6-O8-B9 -96°; C6-O8-B9-O10 -3°	0.0
2	C1-O2-C3-O4 0°; O2-C3-C5-C6 -110°; C3-C5-C6-C7 56°; C5-C6-O8-B9 -151°; C6-O8-B9-O10 -10°; hydrogen bond N24-H···O8 2.15 Å	12.8
3	C1-O2-C3-O4 2°; O2-C3-C5-C6 111°; C3-C5-C6-C7 72°; C5-C6-O8-B9 -148°; C6-O8-B9-O10 -2°; hydrogen bond N24-H···O10 2.26 Å	15.0
4	C1-O2-C3-O4 0°; O2-C3-C5-C6 -63°; C3-C5-C6-C7 -62°; C5-C6-O8-B9 -156°; C6-O8-B9-O10 -1°	26.5
5	C1-O2-C3-O4 3°; O2-C3-C5-C6 104°; C3-C5-C6-C7 69°; C5-C6-O8-B9 -97°; C6-O8-B9-O10 -18°	29.2

**COC(=O)C[C@H](C)OC(=O)c1c(C=O)nsc1C**

conformer	shape	relative energy (kJ/mol)
1	C1-O2-C3-O4 1°; O2-C3-C5-C6 -159°; C3-C5-C6-C7 -177°; C5-C6-O8-C9 -154°; C6-O8-C9-O10 3°	0.0
2	C1-O2-C3-O4 -5°; O2-C3-C5-C6 -156°; C3-C5-C6-C7 -174°; C5-C6-O8-C9 -144°; C6-O8-C9-O10 -7°	0.2
3	C1-O2-C3-O4 3°; O2-C3-C5-C6 96°; C3-C5-C6-C7 71°; C5-C6-O8-C9 -74°; C6-O8-C9-O10 0°	2.1
4	C1-O2-C3-O4 1°; O2-C3-C5-C6 -161°; C3-C5-C6-C7 -176°; C5-C6-O8-C9 -156°; C6-O8-C9-O10 0°	2.3
5	C1-O2-C3-O4 -1°; O2-C3-C5-C6 170°; C3-C5-C6-C7 -70°; C5-C6-O8-C9 -83°; C6-O8-C9-O10 9°	3.8